Calculated conformers (gas phase, atoms numbered as in the SMILES, hydrogens last, ±0.004 eV)

**N#CC[C@@H](N)CCc1ccccc1**

conformer: shape | energy above the lowest (eV)
1: C2-C3-C4-N5 -60°; C3-C4-N5-H17 -58°; C3-C4-C6-C7 173°; C4-C6-C7-C8 -61°; C6-C7-C8-C9 99° | 0.000
2: C2-C3-C4-N5 55°; C3-C4-N5-H17 -59°; C3-C4-C6-C7 173°; C4-C6-C7-C8 -62°; C6-C7-C8-C9 100° | 0.007
3: C2-C3-C4-N5 -63°; C3-C4-N5-H17 71°; C3-C4-C6-C7 174°; C4-C6-C7-C8 -61°; C6-C7-C8-C9 105° | 0.032
4: C2-C3-C4-N5 -68°; C3-C4-N5-H17 69°; C3-C4-C6-C7 57°; C4-C6-C7-C8 55°; C6-C7-C8-C9 61° | 0.034
5: C2-C3-C4-N5 177°; C3-C4-N5-H17 -64°; C3-C4-C6-C7 178°; C4-C6-C7-C8 -56°; C6-C7-C8-C9 117° | 0.043

**CC/C(=C/CC(C)=O)C1CC1**

1: C1-C2-C3-C4 117°; C3-C4-C5-C6 106°; C4-C5-C6-C7 -77°; C2-C3-C9-C10 -52° | 0.000
2: C1-C2-C3-C4 118°; C3-C4-C5-C6 -108°; C4-C5-C6-C7 -174°; C2-C3-C9-C10 -128° | 0.009
3: C1-C2-C3-C4 -119°; C3-C4-C5-C6 109°; C4-C5-C6-C7 58°; C2-C3-C9-C10 131° | 0.010
4: C1-C2-C3-C4 -120°; C3-C4-C5-C6 107°; C4-C5-C6-C7 53°; C2-C3-C9-C10 132° | 0.010
5: C1-C2-C3-C4 116°; C3-C4-C5-C6 65°; C4-C5-C6-C7 51°; C2-C3-C9-C10 -120° | 0.031

**CC/C(=C\CC(C)=O)C1CC1**

1: C1-C2-C3-C4 -105°; C3-C4-C5-C6 75°; C4-C5-C6-C7 64°; C2-C3-C9-C10 155° | 0.000
2: C1-C2-C3-C4 99°; C3-C4-C5-C6 86°; C4-C5-C6-C7 66°; C2-C3-C9-C10 90° | 0.012
3: C1-C2-C3-C4 98°; C3-C4-C5-C6 85°; C4-C5-C6-C7 62°; C2-C3-C9-C10 -84° | 0.015
4: C1-C2-C3-C4 -98°; C3-C4-C5-C6 -133°; C4-C5-C6-C7 177°; C2-C3-C9-C10 154° | 0.028
5: C1-C2-C3-C4 98°; C3-C4-C5-C6 96°; C4-C5-C6-C7 168°; C2-C3-C9-C10 -85° | 0.044

**CC[C@@H](Cl)C[C@@H]1CO1**

1: C1-C2-C3-Cl4 65°; C2-C3-C5-C6 -56°; C3-C5-C6-C7 152° | 0.000
2: C1-C2-C3-Cl4 175°; C2-C3-C5-C6 -54°; C3-C5-C6-C7 153° | 0.000
3: C1-C2-C3-Cl4 64°; C2-C3-C5-C6 177°; C3-C5-C6-C7 -88° | 0.016
4: C1-C2-C3-Cl4 -67°; C2-C3-C5-C6 59°; C3-C5-C6-C7 135° | 0.029
5: C1-C2-C3-Cl4 174°; C2-C3-C5-C6 178°; C3-C5-C6-C7 -87° | 0.040

**CC[C@@H](Cl)C[C@H]1CO1**

1: C1-C2-C3-Cl4 62°; C2-C3-C5-C6 173°; C3-C5-C6-C7 -141° | 0.000
2: C1-C2-C3-Cl4 -67°; C2-C3-C5-C6 169°; C3-C5-C6-C7 -141° | 0.025
3: C1-C2-C3-Cl4 171°; C2-C3-C5-C6 174°; C3-C5-C6-C7 -141° | 0.028
4: C1-C2-C3-Cl4 64°; C2-C3-C5-C6 65°; C3-C5-C6-C7 -153° | 0.028
5: C1-C2-C3-Cl4 62°; C2-C3-C5-C6 175°; C3-C5-C6-C7 101° | 0.031

**C#C[C@@]1(/C=N/O)C[C@@H]2CNCC[C@]2(C(F)(F)F)C[C@H]1CC**

1: C2-C3-C4-N5 134°; C4-N5-O6-H24 178°; C12-C13-C14-F15 57°; C18-C19-C20-C21 64°; C2 on C3 axial; C4 on C3 equatorial; C9 on C8 equatorial; C12 on C13 axial; C14 on C13 equatorial; C20 on C19 equatorial; C7 on C8 axial; C14 on C13 axial; C18 on C13 equatorial | 0.000
2: C2-C3-C4-N5 -3°; C4-N5-O6-H24 -180°; C12-C13-C14-F15 179°; C18-C19-C20-C21 62°; C2 on C3 axial; C4 on C3 equatorial; C9 on C8 equatorial; C12 on C13 axial; C14 on C13 equatorial; C20 on C19 equatorial; C7 on C8 axial; C14 on C13 axial; C18 on C13 equatorial | 0.030
3: C2-C3-C4-N5 119°; C4-N5-O6-H24 180°; C12-C13-C14-F15 -62°; C18-C19-C20-C21 -75° | 0.244
4: C2-C3-C4-N5 133°; C4-N5-O6-H24 178°; C12-C13-C14-F15 178°; C18-C19-C20-C21 -57° | 0.281
5: C2-C3-C4-N5 9°; C4-N5-O6-H24 180°; C12-C13-C14-F15 57°; C18-C19-C20-C21 -178° | 0.312